Calculated geometry (gas phase, Å, at the energy minimum):

CC(=O)N/C=N\C(=O)CCN, C6H11N3O2:

Rotational constants (GHz): 2.882, 0.458, 0.409

22
CC(=O)N/C=N\C(=O)CCN
H -2.36 -1.18 -1.45
C 0.20 0.80 -0.72
C -1.06 -3.51 1.56
H 2.69 2.00 -0.65
O -2.71 -3.14 -0.15
C 1.85 2.70 -0.56
C 0.64 2.12 -1.26
H -0.20 -1.30 0.54
H -0.04 -3.78 1.29
O 0.81 0.23 0.19
C -1.71 -2.78 0.42
N -0.94 0.30 -1.36
H 0.82 1.99 -2.33
H -1.64 -4.41 1.77
H 1.46 2.19 1.36
H 2.14 3.62 -1.07
N 1.52 3.04 0.82
H -1.02 -2.88 2.44
H 2.26 3.59 1.23
C -1.47 -0.81 -0.95
N -1.04 -1.60 0.06
H -0.21 2.80 -1.18

N#CCc1ccc(B(O)O)[nH]1, C6H7BN2O2:

Rotational constants (GHz): 2.023, 0.669, 0.510

18
N#CCc1ccc(B(O)O)[nH]1
H -2.74 2.33 0.82
C -1.13 -0.01 1.30
O -2.40 2.68 -0.00
H -1.91 0.25 1.99
B -1.36 1.95 -0.51
C 0.59 -1.08 0.34
H -1.18 3.16 -2.02
O -0.78 2.36 -1.68
C -0.80 0.68 0.15
N 3.42 -0.88 -1.63
H 0.73 0.29 -1.25
H 2.17 -2.42 0.83
C -0.25 -1.11 1.43
H 1.26 -2.89 -0.59
H -0.23 -1.85 2.22
C 2.67 -1.41 -0.92
C 1.68 -2.04 -0.06
N 0.25 -0.01 -0.42

C#C[C@H]1C[C@H](Oc2nc(O)no2)[C@H](B(O)O)CS1, C9H11BN2O5S:

Rotational constants (GHz): 0.465, 0.285, 0.196

29
C#C[C@H]1C[C@H](Oc2nc(O)no2)[C@H](B(O)O)CS1
H 1.74 -1.50 1.09
C 1.98 -1.17 -1.00
C 0.16 -0.25 0.50
H -1.86 -0.87 0.14
B 2.56 0.50 0.89
C -1.64 -2.78 -1.73
O -0.92 2.90 -0.74
C -2.48 -3.60 -2.01
O 0.03 0.93 -0.36
S 1.01 -2.60 -1.52
N -1.74 1.74 0.97
C -2.37 2.95 0.81
H 3.02 -1.49 -1.03
O 3.80 0.61 0.32
H 2.69 2.01 2.17
C 1.62 -0.67 0.39
O -3.35 3.34 1.61
C -0.88 1.80 -0.00
N -1.96 3.70 -0.17
H -0.66 -0.97 -2.06
H -3.22 -4.32 -2.27
C -0.63 -1.81 -1.36
C -0.86 -1.29 0.06
H 1.87 -0.37 -1.74
H -3.49 2.64 2.25
O 2.10 1.32 1.88
H -0.80 -2.14 0.76
H 4.35 1.31 0.65
H -0.07 0.07 1.51